Conformers, calculated (isolated molecules, atoms numbered as in the SMILES, hydrogens last, machine-learned potential, ±0.004 eV)

CS(=O)(=O)[C@@H]1CN[C@H](NN)C[C@@H]1C(F)F

conformer	shape	relative energy (eV)
1	C1-S2-C5-C6 -140°; N7-C8-N9-N10 178°; C8-N9-N10-H25 -151°; C11-C12-C13-F14 63°; S2 on C5 axial; N9 on C8 equatorial; C13 on C12 equatorial	0.000
2	C1-S2-C5-C6 75°; N7-C8-N9-N10 -52°; C8-N9-N10-H25 -91°; C11-C12-C13-F14 -44°; S2 on C5 axial; N9 on C8 equatorial; C13 on C12 equatorial	0.027
3	C1-S2-C5-C6 -140°; N7-C8-N9-N10 -68°; C8-N9-N10-H25 -36°; C11-C12-C13-F14 64°; S2 on C5 axial; N9 on C8 equatorial; C13 on C12 equatorial	0.028
4	C1-S2-C5-C6 57°; N7-C8-N9-N10 -52°; C8-N9-N10-H25 -92°; C11-C12-C13-F14 58°; S2 on C5 axial; N9 on C8 equatorial; C13 on C12 equatorial	0.034
5	C1-S2-C5-C6 -19°; N7-C8-N9-N10 175°; C8-N9-N10-H25 -84°; C11-C12-C13-F14 58°; S2 on C5 axial; N9 on C8 equatorial; C13 on C12 equatorial	0.083

CS(=O)(=O)[C@@H]1CN[C@H](NN)C[C@H]1C(F)F

conformer	shape	relative energy (eV)
1	C1-S2-C5-C6 -54°; N7-C8-N9-N10 65°; C8-N9-N10-H25 88°; C11-C12-C13-F14 -55°; S2 on C5 equatorial; N9 on C8 axial; C13 on C12 equatorial	0.000
2	C1-S2-C5-C6 -168°; N7-C8-N9-N10 61°; C8-N9-N10-H25 -75°; C11-C12-C13-F14 -172°	0.117
3	C1-S2-C5-C6 -179°; N7-C8-N9-N10 -72°; C8-N9-N10-H25 -161°; C11-C12-C13-F14 -177°; hydrogen bond N7-H···O3 2.21 Å	0.188
4	C1-S2-C5-C6 -150°; N7-C8-N9-N10 65°; C8-N9-N10-H25 90°; C11-C12-C13-F14 -166°; S2 on C5 equatorial; N9 on C8 axial; C13 on C12 equatorial	0.189

NC[C@@H]1CCCCC[C@@](O)(CN)N1

conformer	shape	relative energy (eV)
1	H14-N1-C2-C3 173°; N1-C2-C3-C4 172°; C8-C9-O10-H29 -148°; C8-C9-C11-N12 -179°; C9-C11-N12-H32 -170°; hydrogen bond O10-H···N1 1.93 Å; hydrogen bond N13-H···N12 2.22 Å	0.000
2	H14-N1-C2-C3 72°; N1-C2-C3-C4 -178°; C8-C9-O10-H29 -85°; C8-C9-C11-N12 -178°; C9-C11-N12-H32 -66°	0.008
3	H14-N1-C2-C3 73°; N1-C2-C3-C4 -174°; C8-C9-O10-H29 158°; C8-C9-C11-N12 -173°; C9-C11-N12-H32 153°; hydrogen bond O10-H···N12 2.15 Å; hydrogen bond N12-H···N1 2.28 Å	0.017
4	H14-N1-C2-C3 173°; N1-C2-C3-C4 61°; C8-C9-O10-H29 -65°; C8-C9-C11-N12 -59°; C9-C11-N12-H32 -59°; hydrogen bond O10-H···N1 1.90 Å	0.108
5	H14-N1-C2-C3 -165°; N1-C2-C3-C4 -66°; C8-C9-O10-H29 -178°; C8-C9-C11-N12 -173°; C9-C11-N12-H32 -147°	0.213

NC[C@@H]1CCCCC[C@](O)(CN)N1

conformer	shape	relative energy (eV)
1	H14-N1-C2-C3 152°; N1-C2-C3-C4 -176°; C8-C9-O10-H29 97°; C8-C9-C11-N12 -180°; C9-C11-N12-H32 -70°; hydrogen bond O10-H···N1 2.00 Å	0.000
2	H14-N1-C2-C3 47°; N1-C2-C3-C4 169°; C8-C9-O10-H29 -82°; C8-C9-C11-N12 66°; C9-C11-N12-H32 157°; hydrogen bond O10-H···N12 2.15 Å; hydrogen bond N13-H···N1 2.19 Å	0.007
3	H14-N1-C2-C3 145°; N1-C2-C3-C4 -173°; C8-C9-O10-H29 90°; C8-C9-C11-N12 -180°; C9-C11-N12-H32 72°; hydrogen bond O10-H···N1 2.02 Å	0.092
4	H14-N1-C2-C3 79°; N1-C2-C3-C4 -58°; C8-C9-O10-H29 -163°; C8-C9-C11-N12 173°; C9-C11-N12-H32 94°; hydrogen bond O10-H···N12 2.24 Å	0.113
5	H14-N1-C2-C3 173°; N1-C2-C3-C4 -59°; C8-C9-O10-H29 -83°; C8-C9-C11-N12 69°; C9-C11-N12-H32 -88°; hydrogen bond O10-H···N12 2.11 Å	0.151

O=[N+]([O-])[C@@H]1CNC[C@@H]1S(=O)(=O)c1ccon1

conformer	shape	relative energy (eV)
1	O1-N2-C4-C5 -156°; C7-C8-S9-O10 64°; C8-S9-C12-C13 147°	0.000
2	O1-N2-C4-C5 36°; C7-C8-S9-O10 67°; C8-S9-C12-C13 147°	0.085
3	O1-N2-C4-C5 74°; C7-C8-S9-O10 -151°; C8-S9-C12-C13 -118°	0.100
4	O1-N2-C4-C5 -27°; C7-C8-S9-O10 -99°; C8-S9-C12-C13 135°	0.142

Cc1ccc(/C=N/C(=O)CCCO)cc1

conformer	shape	relative energy (eV)
1	C4-C5-C6-N7 180°; C6-N7-C8-O9 52°; N7-C8-C10-C11 169°; C8-C10-C11-C12 -78°; C10-C11-C12-O13 51°; hydrogen bond O13-H···O9 2.18 Å	0.000
2	C4-C5-C6-N7 3°; C6-N7-C8-O9 65°; N7-C8-C10-C11 77°; C8-C10-C11-C12 65°; C10-C11-C12-O13 -67°; hydrogen bond O13-H···O9 2.21 Å	0.016
3	C4-C5-C6-N7 180°; C6-N7-C8-O9 -46°; N7-C8-C10-C11 90°; C8-C10-C11-C12 50°; C10-C11-C12-O13 50°; hydrogen bond O13-H···O9 2.14 Å	0.017
4	C4-C5-C6-N7 179°; C6-N7-C8-O9 38°; N7-C8-C10-C11 -80°; C8-C10-C11-C12 77°; C10-C11-C12-O13 -75°; hydrogen bond O13-H···N7 1.92 Å	0.023
5	C4-C5-C6-N7 180°; C6-N7-C8-O9 -43°; N7-C8-C10-C11 -170°; C8-C10-C11-C12 -68°; C10-C11-C12-O13 89°; hydrogen bond O13-H···O9 1.88 Å	0.029